Conformers, computed (gas phase, atoms numbered as in the SMILES, hydrogens last, ±0.4 kJ/mol):

CP(C)c1cccc(C(=O)Oc2cccc(CO)c2)c1:

conformer: shape | relative energy (kJ/mol)
1: C1-P2-C4-C5 -75°; C7-C8-C9-O10 -179°; C8-C9-O11-C12 -180°; C9-O11-C12-C13 -122°; C15-C16-C17-O18 46° | 0.00
2: C1-P2-C4-C5 174°; C7-C8-C9-O10 1°; C8-C9-O11-C12 -178°; C9-O11-C12-C13 -122°; C15-C16-C17-O18 51° | 0.33
3: C1-P2-C4-C5 -73°; C7-C8-C9-O10 179°; C8-C9-O11-C12 180°; C9-O11-C12-C13 -59°; C15-C16-C17-O18 -133° | 0.72
4: C1-P2-C4-C5 129°; C7-C8-C9-O10 -179°; C8-C9-O11-C12 179°; C9-O11-C12-C13 79°; C15-C16-C17-O18 40° | 0.95
5: C1-P2-C4-C5 50°; C7-C8-C9-O10 179°; C8-C9-O11-C12 179°; C9-O11-C12-C13 -122°; C15-C16-C17-O18 48° | 1.74

NNc1cnncc1Cl:

1: H10-N1-N2-C3 101°; N1-N2-C3-C4 18° | 0.00
2: H10-N1-N2-C3 -79°; N1-N2-C3-C4 19° | 0.13
3: H10-N1-N2-C3 -86°; N1-N2-C3-C4 -137° | 14.17
4: H10-N1-N2-C3 96°; N1-N2-C3-C4 -132° | 22.87

CC(=O)C(F)(F)c1ncc2c(P(C)C)ncnc2n1:

1: C1-C2-C4-F5 26°; C2-C4-C7-N8 -160°; C10-C11-P12-C13 175° | 0.00
2: C1-C2-C4-F5 80°; C2-C4-C7-N8 64°; C10-C11-P12-C13 -74° | 0.26
3: C1-C2-C4-F5 135°; C2-C4-C7-N8 -149°; C10-C11-P12-C13 -137° | 3.35
4: C1-C2-C4-F5 0°; C2-C4-C7-N8 50°; C10-C11-P12-C13 -141° | 4.00